## Computed conformers (isolated molecules, atoms numbered as in the SMILES, hydrogens last, from a machine-learned potential, ±0.1 kcal/mol)

### N#CCCCC(=O)O

{"conformer": "1", "shape": "C2-C3-C4-C5 -59°; C3-C4-C5-C6 -68°; C4-C5-C6-O7 -2°; C5-C6-O8-H15 -180°", "relative_energy_kcal_per_mol": 0.00}
{"conformer": "2", "shape": "C2-C3-C4-C5 177°; C3-C4-C5-C6 68°; C4-C5-C6-O7 4°; C5-C6-O8-H15 -179°", "relative_energy_kcal_per_mol": 0.98}
{"conformer": "3", "shape": "C2-C3-C4-C5 -61°; C3-C4-C5-C6 -179°; C4-C5-C6-O7 -1°; C5-C6-O8-H15 180°", "relative_energy_kcal_per_mol": 1.03}
{"conformer": "4", "shape": "C2-C3-C4-C5 180°; C3-C4-C5-C6 180°; C4-C5-C6-O7 -1°; C5-C6-O8-H15 180°", "relative_energy_kcal_per_mol": 1.84}

### COC(=O)c1ncc(OC(C)=O)cn1

{"conformer": "1", "shape": "C1-O2-C3-O4 0°; O2-C3-C5-N6 -179°; C7-C8-O9-C10 132°; C8-O9-C10-C11 180°", "relative_energy_kcal_per_mol": 0.00}
{"conformer": "2", "shape": "C1-O2-C3-O4 0°; O2-C3-C5-N6 179°; C7-C8-O9-C10 -53°; C8-O9-C10-C11 180°", "relative_energy_kcal_per_mol": 0.06}
{"conformer": "3", "shape": "C1-O2-C3-O4 0°; O2-C3-C5-N6 6°; C7-C8-O9-C10 89°; C8-O9-C10-C11 0°", "relative_energy_kcal_per_mol": 5.14}
{"conformer": "4", "shape": "C1-O2-C3-O4 -175°; O2-C3-C5-N6 67°; C7-C8-O9-C10 -60°; C8-O9-C10-C11 179°", "relative_energy_kcal_per_mol": 6.09}

### C#CC[C@@H](O)[C@H](O)C=O

{"conformer": "1", "shape": "C2-C3-C4-O5 172°; C3-C4-O5-H14 76°; C3-C4-C6-O7 -66°; C4-C6-O7-H16 -130°; C4-C6-C8-O9 125°; hydrogen bond O5-H···O7 2.27 Å; hydrogen bond O7-H···O9 2.03 Å", "relative_energy_kcal_per_mol": 0.00}
{"conformer": "2", "shape": "C2-C3-C4-O5 59°; C3-C4-O5-H14 -55°; C3-C4-C6-O7 62°; C4-C6-O7-H16 -127°; C4-C6-C8-O9 124°; hydrogen bond O7-H···O9 2.03 Å", "relative_energy_kcal_per_mol": 1.15}
{"conformer": "3", "shape": "C2-C3-C4-O5 62°; C3-C4-O5-H14 68°; C3-C4-C6-O7 -62°; C4-C6-O7-H16 -130°; C4-C6-C8-O9 127°; hydrogen bond O7-H···O9 2.03 Å", "relative_energy_kcal_per_mol": 1.90}
{"conformer": "4", "shape": "C2-C3-C4-O5 -75°; C3-C4-O5-H14 171°; C3-C4-C6-O7 -176°; C4-C6-O7-H16 -116°; C4-C6-C8-O9 115°; hydrogen bond O5-H···O7 2.23 Å; hydrogen bond O7-H···O9 2.05 Å", "relative_energy_kcal_per_mol": 2.27}

### C=CCOC/C=C/[S@@](C)=O

{"conformer": "1", "shape": "C1-C2-C3-O4 126°; C2-C3-O4-C5 -70°; C3-O4-C5-C6 180°; O4-C5-C6-C7 -1°; C6-C7-S8-C9 -118°", "relative_energy_kcal_per_mol": 0.00}
{"conformer": "2", "shape": "C1-C2-C3-O4 -126°; C2-C3-O4-C5 70°; C3-O4-C5-C6 179°; O4-C5-C6-C7 -1°; C6-C7-S8-C9 -118°", "relative_energy_kcal_per_mol": 0.00}
{"conformer": "3", "shape": "C1-C2-C3-O4 -124°; C2-C3-O4-C5 74°; C3-O4-C5-C6 85°; O4-C5-C6-C7 7°; C6-C7-S8-C9 -118°", "relative_energy_kcal_per_mol": 0.63}
{"conformer": "4", "shape": "C1-C2-C3-O4 127°; C2-C3-O4-C5 -171°; C3-O4-C5-C6 83°; O4-C5-C6-C7 7°; C6-C7-S8-C9 -118°", "relative_energy_kcal_per_mol": 0.89}
{"conformer": "5", "shape": "C1-C2-C3-O4 123°; C2-C3-O4-C5 -70°; C3-O4-C5-C6 -174°; O4-C5-C6-C7 -128°; C6-C7-S8-C9 -118°", "relative_energy_kcal_per_mol": 1.79}